## Electron affinities of radicals (computed, isolated molecules, 298.15 K, machine-learned potential, ±0.6 kcal/mol)

radical: anion, electron affinity (kcal/mol)
[CH2]C(=O)NCNc1cccc(C(C)=O)c1: [CH2-]C(=O)NCNc1cccc(C(C)=O)c1, 44.4
CC(=O)[N]CNc1cccc(C(C)=O)c1: CC(=O)[N-]CNc1cccc(C(C)=O)c1, 75.7
CC(=O)NC[N]c1cccc(C(C)=O)c1: CC(=O)NC[N-]c1cccc(C(C)=O)c1, 52.9
[CH2]C(=O)c1cccc(NCNC(C)=O)c1: [CH2-]C(=O)c1cccc(NCNC(C)=O)c1, 51.2